Geometry, computed (gas phase, Å, at the energy minimum):

CC(=O)[C@]1(C)C[C@@H](OCCC(N)=O)SC[C@H]1N, C11H20N2O3S:

Rotational constants (GHz): 0.688, 0.263, 0.253

37
CC(=O)[C@]1(C)C[C@@H](OCCC(N)=O)SC[C@H]1N C11H20N2O3S
C 0.1314 1.5516 -1.4180
C -0.8569 -2.1371 -2.0540
H 0.2894 2.3468 -2.1443
C 0.8584 -1.3052 -0.4301
C 1.9145 1.7366 2.6736
H -1.4252 0.9090 3.3307
C -0.4034 -0.9313 -1.2166
H -1.4034 -4.1920 -2.0168
O -1.2559 -2.0017 -3.1916
C -0.6104 1.2502 2.6848
O -0.4988 0.3846 1.5652
H 0.6142 1.8279 4.3335
H 0.6646 -0.6832 -3.7712
C -1.6023 -0.6353 -0.2870
H -1.1540 -3.4976 -0.3919
H -1.0870 0.4102 -2.7365
H 0.9386 0.2079 3.7433
N 0.9000 0.0754 -3.1456
C -0.1667 0.2631 -2.1706
H -2.4944 -0.5105 -0.9047
H -1.7705 -1.4875 0.3753
H 0.7805 2.7481 1.2562
H 1.2718 -0.4467 0.0915
H -0.8573 2.2628 2.3504
O 3.0374 1.3994 2.9968
C -0.8056 -3.5078 -1.4229
H -2.4622 0.7616 1.0835
C 0.7015 1.2222 3.4293
H 1.7752 -0.1531 -2.6924
H 0.6373 -2.0537 0.3284
H 2.4913 2.9446 1.1669
S -1.2315 2.1133 -0.3737
H 0.2278 -3.8558 -1.4101
C -1.4952 0.5971 0.5955
H 1.6229 -1.7141 -1.0915
N 1.6852 2.6418 1.6841
H 1.0387 1.4587 -0.8194

CC(=O)[C@]1(C)C[C@@H](OCCC(N)=O)SC[C@@H]1N, C11H20N2O3S:

Rotational constants (GHz): 0.644, 0.297, 0.259

37
CC(=O)[C@]1(C)C[C@@H](OCCC(N)=O)SC[C@@H]1N C11H20N2O3S
C 0.0313 -0.0967 -2.2454
C 1.6722 -2.8227 1.7759
C 1.4632 0.1152 0.4744
H -2.7102 3.7055 0.6222
C -0.5167 -1.5056 0.3665
H 1.1120 4.1931 0.8813
N 0.1985 3.9186 1.1933
H 1.4397 -3.0851 -2.0505
H 0.0049 3.8921 2.1748
C 0.9967 -1.1277 -1.6728
O 2.8124 -2.6412 -0.2880
H 0.8109 -3.4916 1.7827
H 1.4739 -2.0317 2.4973
C -2.4257 1.6362 0.1659
H 0.2007 0.9064 -1.8589
H -3.4065 1.3156 0.5330
H -0.1559 -2.7159 -2.2571
H 2.5587 -3.3793 2.0633
C 1.8736 -2.2688 0.3851
H -0.7837 -2.5225 0.0697
O -0.3522 3.2445 -0.8868
H 1.3896 0.1113 1.5625
C -1.9886 2.9157 0.8374
H 2.5128 0.2249 0.1981
H -2.5968 -1.0078 0.1553
H 2.0081 -0.7922 -1.9109
C -0.6440 3.3570 0.2885
O -1.4436 0.6647 0.4787
H 0.1402 -0.0764 -3.3279
H -0.5417 -1.4669 1.4574
C -1.6251 -0.5908 -0.1359
H 0.9118 0.9772 0.1135
H -2.4789 1.7792 -0.9133
C 0.9088 -1.1918 -0.1253
N 0.7919 -2.3833 -2.3769
H -1.9451 2.7848 1.9188
S -1.6969 -0.5439 -1.9463

OC[C@@H]1C=C[C@H](S)C=C1, C7H10OS:

Rotational constants (GHz): 2.134, 1.095, 0.997

19
OC[C@@H]1C=C[C@H](S)C=C1 C7H10OS
C 1.3333 -0.1737 1.1370
H -0.8782 0.9613 -2.5174
C 0.1169 -0.8668 1.6557
H -1.6607 1.1186 -0.3267
H -1.5586 -2.0675 0.8746
C -0.2506 1.1756 -1.6468
H 0.9392 -0.5264 -2.0827
C 0.4448 -0.1205 -1.1936
C 1.4746 0.1649 -0.1439
C -0.7612 -1.4015 0.5706
H 0.4938 1.9149 -1.9376
H 2.3602 0.7034 -0.4594
H 2.0915 0.0864 1.8636
H 0.4011 -1.6764 2.3315
O -1.0134 1.7692 -0.6141
C -0.5929 -1.0907 -0.7162
H -1.2633 -1.5067 -1.4598
S -0.8179 0.2606 2.7695
H -0.8587 1.2755 1.8957

OC[C@@H]1C=C[C@@H](S)C=C1, C7H10OS:

Rotational constants (GHz): 3.371, 0.782, 0.735

19
OC[C@@H]1C=C[C@@H](S)C=C1 C7H10OS
H -0.9885 -0.5458 -2.4941
O -1.8586 -0.1401 1.8094
H -1.1917 -0.8312 1.8474
H 0.2805 2.0396 0.4364
C 1.2472 -1.0094 0.1222
C -0.4746 -0.3569 -1.5609
H 1.4619 0.2436 1.7817
S 1.8773 -1.4094 -2.5146
C -0.7965 0.7005 -0.8161
C 0.6070 -1.3184 -1.1920
H -0.7000 1.4149 2.5422
C 0.9318 0.0622 0.8530
H -1.5931 1.3569 -1.1459
H 2.2546 -0.1295 -2.4124
C -1.1917 1.0899 1.6192
C -0.1514 1.0327 0.4931
H 0.2155 -2.3392 -1.1872
H -1.9627 1.8187 1.3725
H 2.0331 -1.6795 0.4462

Nc1ccc(CC(=O)C[C@H]2CO2)cc1, C11H13NO2:

Rotational constants (GHz): 1.040, 0.503, 0.408

27
Nc1ccc(CC(=O)C[C@H]2CO2)cc1 C11H13NO2
C 1.9545 0.2733 1.2468
H 1.8859 -0.3840 -2.7780
C 0.0497 -1.3181 0.8396
H -0.7390 0.6212 -1.4426
H -2.5761 1.4069 1.5567
H 2.8307 1.6724 -1.6315
C -1.8423 0.6373 1.3547
H -4.2391 -0.3321 1.3538
C -1.2995 -1.6178 0.7330
C 0.4803 -0.0410 1.2030
C -0.4870 0.9271 1.4569
H -3.8611 -1.8943 0.9294
C 2.5367 0.1834 -0.1495
H 0.7834 -2.0861 0.6279
C 1.2799 0.3618 -2.2769
H 2.1027 1.2866 1.6252
N -3.6217 -0.9231 0.8228
O 0.4461 1.1265 -3.1436
H 1.2965 1.8556 -0.7576
C -0.1688 0.1836 -2.2531
H -0.1816 1.9261 1.7418
H -0.6094 -0.6779 -2.7374
C 1.9870 1.1356 -1.1949
H 2.4976 -0.4243 1.8820
H -1.6114 -2.6135 0.4449
C -2.2659 -0.6410 0.9902
O 3.3716 -0.6442 -0.4438

C=C[C@H]1CNC[C@H]1/C=C(/NC)C(F)(F)F, C10H15F3N2:

Rotational constants (GHz): 0.841, 0.398, 0.319

30
C=C[C@H]1CNC[C@H]1/C=C(/NC)C(F)(F)F C10H15F3N2
H 0.7603 1.5228 -2.8443
H -0.3740 1.9280 -4.1338
H 1.6131 -0.7567 3.4404
C 1.1267 -0.5739 1.3150
H 1.4886 1.5349 1.8456
H -2.1079 -0.0614 1.8500
H -0.9594 -0.4676 3.7598
C 2.9969 0.8965 0.5415
C -0.2966 -0.4766 0.7141
C 1.8854 0.7157 1.2539
C 0.7825 -0.9384 2.7588
F -2.6507 -1.5877 -0.6512
C -1.0649 0.2550 1.8239
C -1.8011 -1.5441 -1.6840
H -0.6700 -1.4984 0.6576
H -1.0523 1.3328 1.6414
H -0.7470 2.3606 -2.4512
H 1.7005 -1.3589 0.8217
F -1.0221 -2.6287 -1.5951
H 0.5203 -2.0013 2.8099
N -0.3486 -0.0542 3.0733
C -1.0024 -0.2615 -1.7124
H 0.1763 1.1223 -0.7039
F -2.5414 -1.6889 -2.7932
H 3.4180 0.0951 -0.0525
H 3.5169 1.8438 0.5387
C -0.3700 0.1919 -0.6183
N -0.9272 0.3102 -2.9737
H -1.7540 0.1862 -3.5314
C -0.2958 1.6027 -3.1006